# Computed conformers (isolated molecules, atoms numbered as in the SMILES, hydrogens last, from a machine-learned potential, ±0.1 kcal/mol)

## c1cc(SCCc2nnno2)c2ccc3c(c2c1)CC3

conformer: shape | relative energy (kcal/mol)
1: C2-C3-S4-C5 -104°; C3-S4-C5-C6 62°; S4-C5-C6-C7 58°; C5-C6-C7-N8 -124° | 0.00
2: C2-C3-S4-C5 -108°; C3-S4-C5-C6 62°; S4-C5-C6-C7 60°; C5-C6-C7-N8 59° | 0.41
3: C2-C3-S4-C5 -110°; C3-S4-C5-C6 78°; S4-C5-C6-C7 -73°; C5-C6-C7-N8 -53° | 0.49
4: C2-C3-S4-C5 -108°; C3-S4-C5-C6 63°; S4-C5-C6-C7 179°; C5-C6-C7-N8 -113° | 1.14
5: C2-C3-S4-C5 -82°; C3-S4-C5-C6 -75°; S4-C5-C6-C7 -64°; C5-C6-C7-N8 132° | 1.14

## O=C[C@H](Br)CCF

1: O1-C2-C3-Br4 124°; C2-C3-C5-C6 -175°; C3-C5-C6-F7 60° | 0.00
2: O1-C2-C3-Br4 118°; C2-C3-C5-C6 -71°; C3-C5-C6-F7 -60° | 0.31
3: O1-C2-C3-Br4 -125°; C2-C3-C5-C6 -178°; C3-C5-C6-F7 59° | 1.06
4: O1-C2-C3-Br4 -148°; C2-C3-C5-C6 64°; C3-C5-C6-F7 -59° | 1.45
5: O1-C2-C3-Br4 126°; C2-C3-C5-C6 -176°; C3-C5-C6-F7 176° | 1.70